Molecules in contact, calculated (gas phase, best geometry found, against the relaxed molecules far apart, ±0.004 eV):

pair: interaction energy (eV); closest contact
C=C/C=C/CN with c1cnc[nH]1: -0.361; N···H 1.97 Å
CC(C)(C)CP with Fc1ccccc1 (fluorobenzene): -0.175; H···F 2.74 Å
Cl[C@@H]1C=CCC1 with CS (methanethiol): -0.173; H···H 2.59 Å
CS (methanethiol) with C=CC=O (acrolein): -0.146; H···O 2.45 Å
OCN1CC1 with Clc1ccccc1 (chlorobenzene): -0.200; N···H 2.41 Å
[SiH3]OCBr with S (hydrogen sulfide): -0.153; H···H 2.85 Å
C#CC/C=N/C with CC(N)=O (acetamide): -0.330; N···H 2.01 Å
[SiH3]CCCCl with CC(=O)O (acetic acid): -0.178; Cl···H 2.38 Å